Computed enthalpies of isomers (gas phase, 298.15 K, machine-learned potential, ±0.17 kcal/mol)

C4H7NSi

isomer           enthalpy above the lowest of these (kcal/mol)
N#CC/C=C/[SiH3]  0.0
N#CC/C=C\[SiH3]  2.5

C6H9NOS

isomer                    enthalpy above the lowest of these (kcal/mol)
CS[C@@H]1CC[C@H](C#N)O1   0.0
CS[C@@H]1CC[C@@H](C#N)O1  0.1